**Geometry, computed (isolated molecules, Å, at the energy minimum)**

21
C8H11NS
C 0.939 -0.059 0.483
C 1.235 1.064 1.225
S -1.940 2.212 -0.866
C 1.593 -1.403 0.422
N -0.162 0.230 -0.271
H -4.204 2.158 -0.188
H 0.537 -3.536 -0.944
H -0.559 -0.373 -0.971
C 0.279 2.060 0.900
H -3.133 2.194 1.229
H 0.990 -2.146 0.950
C 1.206 -2.919 -1.529
H 2.471 -1.251 -1.597
C -0.578 1.521 -0.033
H 2.051 1.149 1.923
C -3.292 1.755 0.249
H -3.380 0.675 0.330
H 1.376 -3.203 -2.557
H 0.216 3.061 1.291
C 1.807 -1.858 -0.991
H 2.547 -1.330 0.945

Structure: C=CCc1ccc(SC)[nH]1

17
C7H9N
N -0.831 0.800 -0.388
H -0.109 -2.005 -0.115
C -0.307 0.004 0.596
C 1.603 -1.407 -1.988
C -0.720 0.519 1.801
C 1.570 -0.876 -0.766
H 0.869 -2.140 -2.297
C 0.522 -1.194 0.259
C -1.569 1.813 0.167
H -2.001 2.304 2.249
C -1.521 1.664 1.530
H -0.476 0.113 2.768
H 0.989 -1.547 1.178
H 2.369 -1.137 -2.701
H -2.053 2.550 -0.447
H -0.647 0.678 -1.367
H 2.314 -0.141 -0.480

Structure: C=CCc1ccc[nH]1

15
C7H6N2
H 1.459 -1.266 2.448
H -2.213 -1.266 -0.958
C -0.463 -0.390 -0.097
H -1.119 1.333 -2.182
C -1.542 -0.424 -1.063
C 0.967 -0.819 1.603
H -0.759 -2.157 1.158
C -0.184 -1.277 0.929
N 0.489 0.588 -0.059
N 3.343 1.922 1.440
H -2.593 0.367 -2.707
H 0.552 1.371 -0.683
C 2.455 1.204 1.235
C -1.758 0.473 -2.032
C 1.365 0.340 0.969

Structure: C=Cc1ccc(C#N)[nH]1